Computed electron affinities of radicals (gas phase, 298.15 K, from a machine-learned potential, ±0.6 kcal/mol)

radical	anion	electron affinity (kcal/mol)
N#Cc1ccncc1C[NH]	N#Cc1ccncc1C[NH-]	38.8
[CH2]C(=O)OC(C)c1ccc(C#N)cc1	[CH2-]C(=O)OC(C)c1ccc(C#N)cc1	51.3
CN(C)C([O])Cc1ccccc1	CN(C)C([O-])Cc1ccccc1	57.0
[CH2]S(=O)(=O)C[Si](C)(C)c1cncnn1	[CH2-]S(=O)(=O)C[Si](C)(C)c1cncnn1	59.6
[CH2]S(=O)(=O)c1ccc2ccc([N+](=O)[O-])nc2c1	[CH2-]S(=O)(=O)c1ccc2ccc([N+](=O)[O-])nc2c1	66.2
[CH2]C(=O)CC(=O)Nc1cccc([N+](=O)[O-])c1	[CH2-]C(=O)CC(=O)Nc1cccc([N+](=O)[O-])c1	70.2
C[Si](C)([CH]S(C)(=O)=O)c1cncnn1	C[Si](C)([CH-]S(C)(=O)=O)c1cncnn1	71.2
[O]B(O)C=Cc1ccc(F)cc1	[O-]B(O)C=Cc1ccc(F)cc1	78.5
N#CC1=CC(=O)[N]C=C1	N#Cc1cc[n-]c(=O)c1	78.6
CC(=O)[CH]C(=O)Nc1cccc([N+](=O)[O-])c1	CC(=O)[CH-]C(=O)Nc1cccc([N+](=O)[O-])c1	79.0
CC(=O)CC(=O)[N]c1cccc([N+](=O)[O-])c1	CC(=O)CC(=O)[N-]c1cccc([N+](=O)[O-])c1	83.4